## Bond lengths and angles of COCC(=S)CF (computed, gas phase, atoms numbered as in the SMILES, hydrogens last)

bond	length (Å)
C1-O2	1.412
O2-C3	1.408
C3-C4	1.502
C4=S5	1.616
C4-C6	1.504
C6-F7	1.386

angle	value (degrees)
C1-O2-C3	111.3
O2-C3-C4	107.9
C3-C4-S5	123.1
C3-C4-C6	115.1
S5-C4-C6	121.8
C4-C6-F7	109.9